Calculated enthalpies of homolysis of CC(=O)Oc1cscc1N(C)C (gas phase, 298.15 K, from a machine-learned potential, ±2 kJ/mol)

| bond | radicals formed | enthalpy of homolysis (kJ/mol) |
| --- | --- | --- |
| C-N | C[N]c1cscc1OC(C)=O + methyl radical ([CH3]) | 284.7 |
| C-O | acetyl radical (C[C]=O) + CN(C)c1cscc1[O] | 285.9 |
| C-H | [CH2]N(C)c1cscc1OC(C)=O + hydrogen atom ([H]) | 389.7 |
| C-C | methyl radical ([CH3]) + CN(C)c1cscc1O[C]=O | 390.3 |
| C-N | CC(=O)Oc1[c]csc1 + C[N]C | 406.8 |
| C-H | [CH2]C(=O)Oc1cscc1N(C)C + hydrogen atom ([H]) | 411.1 |
| C-O | CC([O])=O + CN(C)c1[c]csc1 | 415.1 |
| C-H | CC(=O)Oc1[c]scc1N(C)C + hydrogen atom ([H]) | 491.7 |
| C-H | CC(=O)Oc1cs[c]c1N(C)C + hydrogen atom ([H]) | 493.6 |